Computed conformers (gas phase, atoms numbered as in the SMILES, hydrogens last, from a machine-learned potential, ±0.4 kJ/mol):

O=Cc1ccc(/N=C/[C@@]2(CO)CCCNC2)cc1

conformer,shape,energy above the lowest (kJ/mol)
1,O1-C2-C3-C4 -180°; C5-C6-N7-C8 48°; N7-C8-C9-C10 7°; C8-C9-C10-O11 -63°; C9-C10-O11-H25 66°; C8 on C9 equatorial; C10 on C9 axial; hydrogen bond O11-H···N7 2.11 Å,0.0
2,O1-C2-C3-C4 0°; C5-C6-N7-C8 -49°; N7-C8-C9-C10 111°; C8-C9-C10-O11 178°; C9-C10-O11-H25 39°; C8 on C9 equatorial; C10 on C9 axial; hydrogen bond O11-H···N15 1.96 Å,0.6
3,O1-C2-C3-C4 180°; C5-C6-N7-C8 133°; N7-C8-C9-C10 -120°; C8-C9-C10-O11 -174°; C9-C10-O11-H25 35°; C8 on C9 equatorial; C10 on C9 axial; hydrogen bond O11-H···N15 1.93 Å,4.1
4,O1-C2-C3-C4 0°; C5-C6-N7-C8 49°; N7-C8-C9-C10 -128°; C8-C9-C10-O11 -61°; C9-C10-O11-H25 175°; C8 on C9 equatorial; C10 on C9 axial,14.4
5,O1-C2-C3-C4 1°; C5-C6-N7-C8 51°; N7-C8-C9-C10 4°; C8-C9-C10-O11 -175°; C9-C10-O11-H25 178°; C8 on C9 equatorial; C10 on C9 axial; hydrogen bond N15-H···O11 2.25 Å,15.4

O=Cc1ccc(/N=C\[C@@]2(CO)CCCNC2)cc1

conformer,shape,energy above the lowest (kJ/mol)
1,O1-C2-C3-C4 -1°; C5-C6-N7-C8 97°; N7-C8-C9-C10 -59°; C8-C9-C10-O11 -53°; C9-C10-O11-H25 71°; C8 on C9 axial; C10 on C9 equatorial,0.0
2,O1-C2-C3-C4 179°; C5-C6-N7-C8 -88°; N7-C8-C9-C10 97°; C8-C9-C10-O11 -62°; C9-C10-O11-H25 -64°; C8 on C9 axial; C10 on C9 equatorial,2.0
3,O1-C2-C3-C4 -1°; C5-C6-N7-C8 79°; N7-C8-C9-C10 -84°; C8-C9-C10-O11 -50°; C9-C10-O11-H25 -179°; C8 on C9 axial; C10 on C9 equatorial,6.3
4,O1-C2-C3-C4 -180°; C5-C6-N7-C8 102°; N7-C8-C9-C10 -34°; C8-C9-C10-O11 -58°; C9-C10-O11-H25 169°; C8 on C9 equatorial; C10 on C9 axial,8.5
5,O1-C2-C3-C4 179°; C5-C6-N7-C8 104°; N7-C8-C9-C10 87°; C8-C9-C10-O11 170°; C9-C10-O11-H25 174°; C8 on C9 axial; C10 on C9 equatorial,9.5

O=Cc1ccc(NS(=O)(=O)[C@@H]2CCc3ncccc3N2)cn1

conformer,shape,energy above the lowest (kJ/mol)
1,O1-C2-C3-C4 -3°; C5-C6-N7-S8 33°; C6-N7-S8-O9 -172°; N7-S8-C11-C12 75°,0.0
2,O1-C2-C3-C4 2°; C5-C6-N7-S8 -147°; C6-N7-S8-O9 -175°; N7-S8-C11-C12 73°,0.7
3,O1-C2-C3-C4 0°; C5-C6-N7-S8 132°; C6-N7-S8-O9 175°; N7-S8-C11-C12 62°,12.7
4,O1-C2-C3-C4 0°; C5-C6-N7-S8 123°; C6-N7-S8-O9 -7°; N7-S8-C11-C12 48°,17.3
5,O1-C2-C3-C4 -1°; C5-C6-N7-S8 135°; C6-N7-S8-O9 57°; N7-S8-C11-C12 -65°,18.9

O=Cc1ccc(O[C@@H]2CNc3nonc3C2)nc1

conformer,shape,energy above the lowest (kJ/mol)
1,O1-C2-C3-C4 1°; C5-C6-O7-C8 178°; C6-O7-C8-C9 -76°,0.0
2,O1-C2-C3-C4 0°; C5-C6-O7-C8 -180°; C6-O7-C8-C9 -80°,0.8
3,O1-C2-C3-C4 0°; C5-C6-O7-C8 179°; C6-O7-C8-C9 -160°,1.3
4,O1-C2-C3-C4 -1°; C5-C6-O7-C8 -179°; C6-O7-C8-C9 -159°,1.7